Computed geometry (isolated molecules, Å, at the energy minimum):

24
C9H9F3N2O
C 0.1717 -0.6375 0.9524
C 0.3022 1.6773 0.3545
F 0.4566 -2.5027 -1.5072
H 2.5968 2.0026 3.5514
F -1.2910 -3.3097 -2.4722
H 0.0692 2.4819 -0.3266
C 0.8962 -0.3814 2.1091
H -2.4297 -1.0884 -2.0473
C 1.0226 1.9369 1.5032
H 2.4879 0.3995 3.9911
C -0.9089 0.1239 -1.1808
H -0.1282 -1.6558 0.7571
C -1.5337 -1.2209 -1.4469
H 1.3458 2.9474 1.7185
C -0.6378 -2.1701 -2.2065
H -1.8397 1.6038 -3.5942
C 1.3344 0.9083 2.4005
N -1.0554 1.1117 -1.9901
O -1.8229 0.7768 -3.1082
N 2.0106 1.1861 3.5846
C -0.1402 0.3815 0.0518
H 1.1230 -1.1917 2.7897
H -1.8070 -1.7124 -0.5168
F -0.2225 -1.6672 -3.3671

Structure: Nc1ccc(/C(CC(F)(F)F)=N/O)cc1

26
C10H12N2O2
C -0.7349 -0.9828 0.5661
C -2.6261 -0.1249 -0.6653
H -4.4095 0.4780 -1.4232
O 3.4360 -1.4100 -1.1059
C -2.0356 1.1412 -0.6376
H 0.8826 2.8799 2.9606
H -4.3426 -1.1396 -1.0388
C 2.1571 -1.0255 -1.6254
C -0.1461 0.2826 0.6104
C 1.1786 0.4600 1.2445
C -1.9598 -1.1863 -0.0509
H 3.2152 0.6537 -0.7034
H 2.1798 -0.5877 -2.6145
C 2.2788 -0.5114 0.9100
N 1.5236 1.4026 2.0440
H -0.2426 -1.8240 1.0348
C 2.7565 -0.3093 -0.5033
N -3.8225 -0.3355 -1.3468
H 1.3552 -1.7266 -1.4314
O 0.4742 2.2941 2.3197
H -2.5355 1.9729 -1.1171
H -0.3900 2.3307 0.0210
C -0.8216 1.3418 -0.0014
H -2.4021 -2.1740 -0.0614
H 3.1028 -0.3608 1.6054
H 1.9284 -1.5393 1.0097

Structure: Nc1ccc(/C(C[C@@H]2CO2)=N\O)cc1

31
C14H13FN2O
H -2.9691 0.1915 -1.3485
H 0.3693 2.1652 1.2075
H -3.1522 -0.0217 1.2353
C 2.3134 1.5593 0.5662
C -1.8140 -1.0840 -0.0594
C -1.9265 -0.0656 -1.1676
C 0.2796 1.1521 -0.6809
H 2.8043 1.9546 1.4461
H -0.4274 -2.3533 -1.0900
N -1.9493 2.2147 -0.5986
N 4.4516 0.7807 -0.2680
H 4.9631 0.6709 -1.1269
C 1.0454 0.5158 -1.6594
O -1.2273 3.3694 -0.2496
H -1.5182 -0.4831 -2.0887
F -1.4710 -3.7718 3.0333
H 2.9981 -0.0706 -2.3210
C -2.5180 -0.8925 1.1298
H 0.5656 0.1035 -2.5368
H -1.9271 4.0227 -0.1902
H 4.8835 1.4571 0.3385
H -0.2260 -3.9815 0.7837
C -2.4103 -1.7956 2.1794
C 0.9396 1.6727 0.4348
C -0.8642 -3.1143 0.8626
C 2.4239 0.4176 -1.5442
C -1.1919 1.2013 -0.8099
C -0.9878 -2.1979 -0.1775
C -1.5813 -2.8923 2.0218
C 3.0766 0.9373 -0.4255
H -2.9524 -1.6619 3.1035

Structure: Nc1ccc(/C(Cc2ccc(F)cc2)=N\O)cc1

28
C12H12N2O2
H -0.3471 2.4744 -0.2572
H -0.2268 -2.1872 -2.5518
N -2.4077 -3.5942 -1.9869
H -2.0645 -1.3027 1.9411
H -0.5323 1.8849 3.7734
O 2.9003 2.1708 -0.0828
H -1.8181 -3.9997 -2.6941
C -0.0216 -1.0701 -0.7350
C -1.6659 -1.4952 0.9559
H 2.0123 0.8525 2.1220
H -2.9548 -4.2938 -1.5145
C -2.2736 -2.4264 0.1338
C -1.7631 -2.6944 -1.1407
C 1.4597 3.5286 -1.1140
H -3.1500 -2.9599 0.4789
N -0.5962 0.6885 2.3567
H 3.6826 3.6784 -1.2666
H 1.0679 4.3230 -1.7237
C 0.7208 2.5644 -0.3515
H 0.8464 -0.5374 -1.0983
C -0.5271 -0.7982 0.5371
C 1.6407 1.7724 0.2518
C 2.7668 3.2429 -0.9135
C -0.6306 -2.0005 -1.5653
C 1.5480 0.6030 1.1690
H 2.0937 -0.2391 0.7421
O 0.1213 1.6157 3.1252
C 0.1188 0.1993 1.4090

Structure: Nc1ccc(/C(Cc2ccco2)=N/O)cc1

31
C14H14N2O
C -1.3383 -1.1621 2.9343
H -2.0354 -1.0364 -1.3246
H -0.7470 -2.6210 -2.6948
C 1.4162 -0.0192 -2.6921
C -1.3482 1.5080 -0.5764
H 1.4019 -3.1371 -3.6609
C -0.0737 -1.4510 3.4327
H 2.6201 -2.0197 -3.7957
C 0.9129 -1.2906 -2.9789
N -0.2155 3.0074 0.8453
H -2.1877 -1.7638 3.2253
H 1.9998 -0.8937 3.4327
H 1.0897 1.8499 -1.7051
C -0.4300 0.6973 1.6816
C -0.3400 -1.6414 -2.4791
O 0.4555 3.2208 2.0618
C -0.6321 1.8024 0.7147
H 0.0658 -2.2809 4.1110
H -2.3365 1.0977 -0.3625
C -1.0674 -0.7412 -1.7092
N 1.6244 -2.1663 -3.8054
H 1.6789 1.0117 1.8971
H -1.4867 2.4520 -1.1025
C -0.5742 0.5273 -1.4230
C -1.5130 -0.0999 2.0546
C 0.6815 0.8708 -1.9238
C 0.8371 0.4014 2.1870
H 2.3846 0.2710 -3.0797
C 1.0131 -0.6699 3.0525
H -2.4996 0.1160 1.6676
H 0.6436 4.1606 2.0154

Structure: Nc1ccc(C/C(=N/O)c2ccccc2)cc1

31
C14H14N2O
C -0.1543 2.0443 0.1795
C -1.4068 0.1238 1.1629
N 3.0684 -3.1137 -2.2455
N -2.5501 -0.4600 1.1608
H -1.2560 5.0275 -0.9964
C -2.5033 3.4822 -0.1728
H 0.7639 1.4856 0.2934
H 0.4157 -3.0905 -2.1450
H 3.9481 -1.6236 -0.2253
C -0.1504 -0.4977 1.7087
C -0.1148 3.3155 -0.3849
C -1.2868 4.0384 -0.5620
C 2.2814 -2.4331 -1.3110
O -2.4902 -1.7404 1.7327
C 2.0802 -1.0767 0.6774
C -2.5465 2.2151 0.3879
C 0.1091 -1.8968 -0.3922
H 0.8341 3.7360 -0.6869
H 2.5590 -0.5103 1.4669
H 2.6096 -3.2732 -3.1268
C 0.8892 -2.5232 -1.3537
H -3.4195 4.0411 -0.3024
C 0.6906 -1.1633 0.6406
H -0.4311 -1.2268 2.4667
H -3.4869 1.7823 0.6953
H 3.9815 -2.7131 -2.3821
C 2.8697 -1.7017 -0.2795
H 0.4387 0.2786 2.1969
H -3.4045 -2.0254 1.6741
C -1.3699 1.4792 0.5694
H -0.9681 -1.9801 -0.4468

Structure: Nc1ccc(C/C(=N\O)c2ccccc2)cc1